Relaxed molecules, computed positions (Å). Atoms in no particular order

| atom | x (Å) | y (Å) | z (Å) |
| --- | --- | --- | --- |
| H1 | 0.886 | -1.467 | 3.206 |
| H2 | -0.898 | -3.291 | -0.069 |
| C3 | -0.082 | -2.752 | 0.391 |
| S4 | 0.514 | 0.559 | 2.098 |
| H5 | 1.786 | -1.440 | 1.687 |
| H6 | 1.386 | 0.262 | -0.152 |
| H7 | -0.908 | 2.255 | 0.251 |
| H8 | 0.286 | 3.058 | -1.893 |
| C9 | -0.129 | 1.718 | -0.281 |
| H10 | -1.256 | -1.921 | 1.918 |
| C11 | -0.268 | -2.010 | 1.481 |
| H12 | 0.862 | 1.423 | -2.139 |
| C13 | 0.818 | -1.232 | 2.144 |
| H14 | -1.917 | 2.335 | -2.277 |
| C15 | 0.617 | 0.824 | 0.371 |
| N16 | -1.157 | 1.727 | -2.552 |
| H17 | 0.895 | -2.841 | -0.067 |
| C18 | 0.031 | 2.009 | -1.744 |
| H19 | -1.470 | 0.782 | -2.370 |

SMILES: C=CCS/C=C/CN

| atom | x (Å) | y (Å) | z (Å) |
| --- | --- | --- | --- |
| C1 | 0.828 | 2.207 | -0.438 |
| H2 | 1.651 | 0.393 | -1.045 |
| O3 | -0.682 | -2.352 | 0.373 |
| C4 | 0.825 | 0.864 | -0.533 |
| C5 | 0.149 | -1.548 | -0.269 |
| C6 | -0.148 | -0.071 | 0.035 |
| Br7 | 0.699 | 3.542 | 1.975 |
| O8 | 1.032 | -1.898 | -1.011 |
| O9 | -1.448 | 2.797 | 0.282 |
| H10 | -1.208 | -4.266 | 0.715 |
| H11 | -0.598 | -3.959 | -0.936 |
| H12 | -0.093 | 4.124 | -0.303 |
| C13 | -0.466 | -3.749 | 0.120 |
| O14 | -1.121 | 0.210 | 0.709 |
| H15 | 1.686 | 2.717 | -0.860 |
| H16 | 0.540 | -4.031 | 0.422 |
| C17 | -0.150 | 3.152 | 0.174 |
| H18 | -1.496 | 1.871 | 0.590 |

SMILES: COC(=O)C(=O)/C=C\[C@@H](O)Br

| atom | x (Å) | y (Å) | z (Å) |
| --- | --- | --- | --- |
| H1 | -0.098 | 2.091 | 4.967 |
| C2 | -0.193 | -0.764 | 0.523 |
| C3 | -1.805 | -0.572 | -3.486 |
| C4 | 0.987 | 2.133 | 4.937 |
| C5 | -1.271 | -1.759 | -2.991 |
| H6 | 3.207 | -0.320 | -0.051 |
| O7 | 0.291 | 1.837 | 2.229 |
| H8 | -1.872 | -1.187 | -5.544 |
| C9 | 1.057 | 1.023 | 2.683 |
| C10 | -2.384 | -0.503 | -4.871 |
| H11 | -2.304 | 0.503 | -5.280 |
| H12 | -2.221 | 1.479 | -3.012 |
| H13 | -0.082 | -1.798 | 0.855 |
| H14 | -3.441 | -0.774 | -4.865 |
| C15 | 1.169 | -0.080 | 0.590 |
| O16 | 1.586 | 0.013 | 1.972 |
| H17 | 2.640 | 1.019 | 4.075 |
| H18 | -1.251 | -2.638 | -3.623 |
| H19 | 1.283 | 0.024 | 4.523 |
| H20 | 1.999 | -0.952 | -1.179 |
| H21 | 1.267 | 3.096 | 4.514 |
| H22 | -0.862 | -0.256 | 1.217 |
| C23 | -1.813 | 0.544 | -2.648 |
| H24 | -1.324 | 1.350 | -0.721 |
| H25 | 1.365 | 2.079 | 5.956 |
| C26 | -0.772 | -0.716 | -0.863 |
| C27 | 2.256 | -0.845 | -0.126 |
| C28 | -0.761 | -1.831 | -1.698 |
| H29 | 1.082 | 0.933 | 0.199 |
| H30 | -0.350 | -2.765 | -1.336 |
| C31 | 1.550 | 0.995 | 4.105 |
| C32 | -1.306 | 0.474 | -1.357 |
| H33 | 2.369 | -1.837 | 0.309 |

SMILES: CCC(=O)O[C@@H](C)Cc1ccc(C)cc1

| atom | x (Å) | y (Å) | z (Å) |
| --- | --- | --- | --- |
| H1 | 0.124 | -1.917 | 2.668 |
| O2 | 1.791 | 2.360 | -2.446 |
| O3 | 0.005 | -0.725 | 1.054 |
| C4 | -0.544 | -1.203 | 2.209 |
| H5 | 3.904 | 0.257 | -1.403 |
| H6 | 1.938 | -0.116 | -0.229 |
| C7 | -0.706 | 0.316 | 0.412 |
| H8 | -1.143 | -2.051 | -0.458 |
| C9 | 1.461 | 0.678 | -0.787 |
| H10 | -2.702 | -1.852 | -1.199 |
| H11 | -0.263 | 1.794 | -1.152 |
| C12 | 2.247 | 1.436 | -1.800 |
| H13 | -1.053 | 1.047 | 1.146 |
| C14 | -1.723 | -0.886 | 2.741 |
| H15 | 4.119 | 1.484 | -2.606 |
| C16 | -1.961 | -0.180 | -0.319 |
| N17 | 3.529 | 1.006 | -1.950 |
| H18 | -2.001 | -1.360 | 3.669 |
| C19 | 0.186 | 0.993 | -0.576 |
| O20 | -2.890 | 0.573 | -0.525 |
| N21 | -1.899 | -1.459 | -0.745 |
| H22 | -2.420 | -0.193 | 2.297 |

SMILES: C=CO[C@@H](/C=C/C(N)=O)C(N)=O

| atom | x (Å) | y (Å) | z (Å) |
| --- | --- | --- | --- |
| C1 | 2.012 | -0.133 | 0.648 |
| H2 | -0.058 | 0.227 | 1.325 |
| S3 | 3.712 | -1.429 | 2.436 |
| H4 | 3.803 | -3.328 | 3.965 |
| H5 | -3.765 | 2.124 | -1.432 |
| P6 | -1.759 | 1.426 | -2.680 |
| H7 | 1.912 | 1.445 | 2.200 |
| H8 | 2.294 | 2.067 | 0.524 |
| C9 | 1.874 | 1.281 | 1.133 |
| C10 | -3.102 | 2.575 | -2.173 |
| C11 | 1.867 | -3.116 | 2.943 |
| H12 | -2.159 | -0.889 | -3.304 |
| C13 | -1.179 | 0.918 | -1.043 |
| C14 | 0.120 | 0.944 | -0.716 |
| C15 | 0.666 | 0.554 | 0.591 |
| C16 | 1.325 | -2.207 | 1.991 |
| H17 | 0.839 | 1.277 | -1.461 |
| H18 | -2.666 | 3.480 | -1.752 |
| H19 | 1.324 | -3.949 | 3.363 |
| C20 | -2.799 | -0.033 | -3.097 |
| H21 | -3.689 | 2.854 | -3.048 |
| H22 | -1.905 | 0.587 | -0.302 |
| H23 | -3.487 | -0.288 | -2.289 |
| C24 | 3.157 | -2.816 | 3.273 |
| H25 | -3.377 | 0.186 | -3.996 |
| C26 | 2.208 | -1.233 | 1.616 |
| H27 | 0.324 | -2.269 | 1.593 |
| H28 | 2.508 | -0.253 | -0.306 |

SMILES: CP(C)/C=C/[C@@H]1C[C@H]1c1cccs1

| atom | x (Å) | y (Å) | z (Å) |
| --- | --- | --- | --- |
| C1 | 0.979 | 1.954 | -0.214 |
| C2 | -0.749 | 1.314 | 1.364 |
| C3 | 2.435 | 1.898 | -0.621 |
| C4 | -1.331 | -0.352 | -0.860 |
| C5 | -1.756 | -2.608 | -1.633 |
| H6 | 1.813 | 0.380 | -2.312 |
| H7 | -1.965 | -4.091 | -0.090 |
| H8 | -1.151 | 0.688 | -1.093 |
| C9 | -1.593 | -2.154 | 0.729 |
| C10 | -1.368 | -0.807 | 0.453 |
| H11 | 2.614 | 2.720 | -1.306 |
| H12 | -1.503 | -0.908 | -2.915 |
| H13 | 1.042 | 0.110 | 2.555 |
| H14 | 2.193 | 1.445 | 2.379 |
| H15 | 2.249 | 0.039 | 1.284 |
| C16 | -1.789 | -3.048 | -0.312 |
| H17 | -1.614 | -2.477 | 1.760 |
| O18 | 0.169 | 2.503 | -0.946 |
| C19 | -1.528 | -1.265 | -1.895 |
| S20 | 2.813 | 0.314 | -1.426 |
| C21 | 1.597 | 0.708 | 1.839 |
| H22 | -1.907 | -3.305 | -2.445 |
| N23 | 0.632 | 1.344 | 0.953 |
| O24 | -1.213 | -0.005 | 1.557 |
| H25 | 3.117 | 1.974 | 0.223 |
| H26 | -0.856 | 1.774 | 2.345 |
| H27 | -1.332 | 1.859 | 0.628 |

SMILES: CN(COc1ccccc1)C(=O)CS

| atom | x (Å) | y (Å) | z (Å) |
| --- | --- | --- | --- |
| C1 | 0.111 | 1.309 | -0.442 |
| H2 | -2.452 | 1.814 | 0.402 |
| O3 | 2.649 | -0.743 | 1.068 |
| N4 | -3.477 | -1.000 | -1.137 |
| H5 | 2.970 | -1.453 | -0.854 |
| H6 | -2.284 | -2.312 | -2.177 |
| N7 | 1.303 | 0.485 | -0.301 |
| H8 | 3.850 | 0.024 | -0.437 |
| C9 | -1.104 | -0.694 | -1.407 |
| C10 | -1.135 | 0.491 | -0.676 |
| H11 | 0.984 | -0.639 | 2.798 |
| H12 | -0.173 | -1.067 | -1.807 |
| C13 | 0.770 | 0.169 | 2.109 |
| C14 | -3.495 | 0.135 | -0.436 |
| H15 | -0.045 | 1.967 | 0.417 |
| C16 | 3.502 | -0.935 | -0.060 |
| C17 | -2.367 | 0.905 | -0.181 |
| C18 | -2.288 | -1.391 | -1.609 |
| Br19 | 1.279 | 1.814 | 3.018 |
| H20 | -4.460 | 0.440 | -0.053 |
| C21 | 1.562 | 0.013 | 0.847 |
| H22 | -0.295 | 0.242 | 1.915 |
| H23 | 0.268 | 1.956 | -1.306 |
| H24 | 4.330 | -1.532 | 0.303 |

SMILES: CO/C(CBr)=N/Cc1ccncc1

| atom | x (Å) | y (Å) | z (Å) |
| --- | --- | --- | --- |
| H1 | 1.143 | 1.400 | -0.050 |
| H2 | -0.462 | 3.491 | -0.200 |
| C3 | -1.305 | 2.870 | 0.097 |
| O4 | -2.177 | 3.684 | 0.845 |
| C5 | -0.817 | 1.689 | 0.922 |
| O6 | -1.979 | 0.947 | 1.243 |
| H7 | -1.767 | 0.297 | 1.916 |
| H8 | -0.873 | -0.917 | -0.082 |
| C9 | 1.116 | -1.019 | -0.995 |
| C10 | 2.172 | -3.440 | -0.667 |
| O11 | 2.178 | -0.547 | -1.316 |
| C12 | 0.204 | 0.902 | 0.168 |
| S13 | 0.729 | -2.762 | -1.505 |
| H14 | 2.196 | -4.502 | -0.896 |
| H15 | 3.056 | -2.939 | -1.054 |
| H16 | 2.059 | -3.284 | 0.404 |
| H17 | -2.880 | 3.114 | 1.166 |
| O18 | -0.479 | -3.203 | -0.768 |
| H19 | -1.790 | 2.482 | -0.804 |
| H20 | -0.356 | 2.090 | 1.833 |
| C21 | 0.032 | -0.354 | -0.258 |

SMILES: C[S@@](=O)C(=O)/C=C/[C@H](O)CO